Computed tautomeric equilibria (gas phase, 298.15 K, ±2 kJ/mol):

tautomer A: tautomer B, ΔH (A to B) (kJ/mol), ΔG (A to B) (kJ/mol)
C=C(O)OC1CC(N)OC1=O: CC(=O)OC1CC(N)OC1=O, -102, -105
C=C(O)OC1=C(O)OC(N)C1: CC(=O)OC1CC(N)OC1=O, -219, -218
CC(=O)OC1=C(O)OC(N)C1: CC(=O)OC1CC(N)OC1=O, -104, -101
N#CCCC=[N+]([O-])O: N#CCCC[N+](=O)[O-], -44, -43